Computed bonds broken and formed (gas phase, 298.15 K, bond dissociation enthalpies in kcal/mol, machine-learned potential, ±0.6 kcal/mol):

C=CC(C=O)c1ccc(C#N)cc1 + Br (hydrogen bromide) -> N#Cc1ccc(C(Br)C=O)cc1 + C=C (ethylene): ΔH 8.0 kcal/mol
  broken: C-C in C=CC(C=O)c1ccc(C#N)cc1 81.8, Br-H in Br (hydrogen bromide) 87.2
  formed: C-Br in N#Cc1ccc(C(Br)C=O)cc1 50.5, C-H in C=C (ethylene) 110.5